Conformers (computed, isolated molecules, atoms numbered as in the SMILES, hydrogens last, ±0.4 kJ/mol)

CN[C@]1(C)CC[C@@H]2[C@@H](O1)[C@H](C)[C@@H]2P(C)C

conformer	shape	ΔE (kJ/mol)
1	C1-N2-C3-C4 -58°; C10-C12-P13-C14 -175°; N2 on C3 equatorial; C4 on C3 axial; C12 on C7 equatorial; C10 on C8 equatorial	0.00
2	C1-N2-C3-C4 -172°; C10-C12-P13-C14 -174°; N2 on C3 equatorial; C4 on C3 axial; C12 on C7 equatorial; C10 on C8 equatorial	1.37
3	C1-N2-C3-C4 -59°; C10-C12-P13-C14 -170°; N2 on C3 equatorial; C4 on C3 axial; C12 on C7 equatorial; C10 on C8 equatorial	13.33
4	C1-N2-C3-C4 -64°; C10-C12-P13-C14 -179°	13.72
5	C1-N2-C3-C4 -178°; C10-C12-P13-C14 -175°; N2 on C3 equatorial; C4 on C3 axial; C12 on C7 equatorial; C10 on C8 equatorial	14.68

CN[C@]1(C)CCCO1

conformer	shape	ΔE (kJ/mol)
1	C1-N2-C3-C4 -175°	0.00
2	C1-N2-C3-C4 -60°	1.50
3	C1-N2-C3-C4 -65°	3.68
4	C1-N2-C3-C4 -55°	5.15
5	C1-N2-C3-C4 176°	12.97

CN[C@]1(C)COCS[C@H]1NS(=O)(=O)c1cccnc1

conformer	shape	ΔE (kJ/mol)
1	C1-N2-C3-C4 -68°; S8-C9-N10-S11 -94°; C9-N10-S11-O12 178°; N10-S11-C14-C15 -97°; N2 on C3 axial; C4 on C3 equatorial; N10 on C9 axial	0.00
2	C1-N2-C3-C4 -177°; S8-C9-N10-S11 -93°; C9-N10-S11-O12 -49°; N10-S11-C14-C15 -101°; N2 on C3 equatorial; C4 on C3 axial; N10 on C9 equatorial	2.87
3	C1-N2-C3-C4 -70°; S8-C9-N10-S11 -97°; C9-N10-S11-O12 26°; N10-S11-C14-C15 -76°; N2 on C3 axial; C4 on C3 equatorial; N10 on C9 axial	6.91
4	C1-N2-C3-C4 174°; S8-C9-N10-S11 -101°; C9-N10-S11-O12 24°; N10-S11-C14-C15 -68°; N2 on C3 equatorial; C4 on C3 axial; N10 on C9 equatorial	10.25
5	C1-N2-C3-C4 178°; S8-C9-N10-S11 -104°; C9-N10-S11-O12 153°; N10-S11-C14-C15 123°; N2 on C3 equatorial; C4 on C3 axial; N10 on C9 equatorial	11.01

CN[C@]1(C)ONC[C@@H]1Br

conformer	shape	ΔE (kJ/mol)
1	C1-N2-C3-C4 46°	0.00
2	C1-N2-C3-C4 60°	6.34
3	C1-N2-C3-C4 73°	9.10
4	C1-N2-C3-C4 169°	12.77
5	C1-N2-C3-C4 60°	16.09

CN[C@]1(/C=C/c2ccccc2[N+](=O)[O-])OCC[C@@H]1NCO

conformer	shape	ΔE (kJ/mol)
1	C1-N2-C3-C4 65°; N2-C3-C4-C5 32°; C4-C5-C6-C7 -36°; C10-C11-N12-O13 147°; C17-C18-N19-C20 -65°; hydrogen bond O21-H···N2 1.90 Å	0.00
2	C1-N2-C3-C4 64°; N2-C3-C4-C5 -139°; C4-C5-C6-C7 -135°; C10-C11-N12-O13 49°; C17-C18-N19-C20 -70°; hydrogen bond O21-H···N2 1.90 Å	3.69
3	C1-N2-C3-C4 60°; N2-C3-C4-C5 -125°; C4-C5-C6-C7 -34°; C10-C11-N12-O13 146°; C17-C18-N19-C20 93°	8.13
4	C1-N2-C3-C4 66°; N2-C3-C4-C5 -124°; C4-C5-C6-C7 -36°; C10-C11-N12-O13 148°; C17-C18-N19-C20 80°	10.89
5	C1-N2-C3-C4 60°; N2-C3-C4-C5 -134°; C4-C5-C6-C7 -42°; C10-C11-N12-O13 -147°; C17-C18-N19-C20 54°	12.41

CN[C@]1(/C=C\c2ccccc2[N+](=O)[O-])OCC[C@H]1NCO

conformer	shape	ΔE (kJ/mol)
1	C1-N2-C3-C4 176°; N2-C3-C4-C5 -116°; C4-C5-C6-C7 -120°; C10-C11-N12-O13 29°; C17-C18-N19-C20 -165°	0.00
2	C1-N2-C3-C4 58°; N2-C3-C4-C5 -98°; C4-C5-C6-C7 -82°; C10-C11-N12-O13 -147°; C17-C18-N19-C20 42°; hydrogen bond O21-H···O15 1.90 Å	3.24
3	C1-N2-C3-C4 167°; N2-C3-C4-C5 -153°; C4-C5-C6-C7 66°; C10-C11-N12-O13 -153°; C17-C18-N19-C20 -86°	6.61
4	C1-N2-C3-C4 -73°; N2-C3-C4-C5 -144°; C4-C5-C6-C7 78°; C10-C11-N12-O13 -29°; C17-C18-N19-C20 -67°; hydrogen bond O21-H···O13 2.18 Å	8.70
5	C1-N2-C3-C4 -52°; N2-C3-C4-C5 -103°; C4-C5-C6-C7 112°; C10-C11-N12-O13 -33°; C17-C18-N19-C20 -148°; hydrogen bond N19-H···O14 2.20 Å	9.92